**Bond strengths, calculated (isolated molecules, 298.15 K, some bonds left out, ±0.5 kcal/mol)**

OCCn1nnnc1Cl:

bond,radicals formed,bond dissociation enthalpy (kcal/mol)
C-O,hydroxyl radical ([OH]) + [CH2]Cn1nnnc1Cl,96.2
C-C,[CH2]O + [CH2]n1nnnc1Cl,84.3
C-N,[CH2]CO + ClC1=NN=N[N]1,96.3
C-Cl,OCCn1[c]nnn1 + chlorine atom ([Cl]),101.0
O-H,[O]CCn1nnnc1Cl + hydrogen atom ([H]),107.3
C-H,O[CH]Cn1nnnc1Cl + hydrogen atom ([H]),95.1
C-H,OC[CH]n1nnnc1Cl + hydrogen atom ([H]),95.8

OCN(C(F)(F)F)C1(NO)CCC2NCNCC2C1:

bond,radicals formed,bond dissociation enthalpy (kcal/mol)
C-O,hydroxyl radical ([OH]) + [CH2]N(C(F)(F)F)C1(NO)CCC2NCNCC2C1,94.0
C-N,[CH2]O + ONC1([N]C(F)(F)F)CCC2NCNCC2C1,85.8
C-N,OC[N]C1(NO)CCC2NCNCC2C1 + F[C](F)F,93.9
C-F,OCN([C](F)F)C1(NO)CCC2NCNCC2C1 + fluorine atom ([F]),123.2
C-N,OC[N]C(F)(F)F + ON[C]1CCC2NCNCC2C1,81.9
C-N,OCN([C]1CCC2NCNCC2C1)C(F)(F)F + [NH]O,67.8
N-O,[NH]C1(N(CO)C(F)(F)F)CCC2NCNCC2C1 + hydroxyl radical ([OH]),63.8
O-H,[O]CN(C(F)(F)F)C1(NO)CCC2NCNCC2C1 + hydrogen atom ([H]),106.6
C-H,O[CH]N(C(F)(F)F)C1(NO)CCC2NCNCC2C1 + hydrogen atom ([H]),94.8
N-H,OCN(C(F)(F)F)C1([N]O)CCC2NCNCC2C1 + hydrogen atom ([H]),85.1
O-H,[O]NC1(N(CO)C(F)(F)F)CCC2NCNCC2C1 + hydrogen atom ([H]),78.9
C-H,OCN(C(F)(F)F)C1(NO)[CH]CC2NCNCC2C1 + hydrogen atom ([H]),100.1
C-H,OCN(C(F)(F)F)C1(NO)C[CH]C2NCNCC2C1 + hydrogen atom ([H]),98.7
C-H,OCN(C(F)(F)F)C1(NO)CC[C]2NCNCC2C1 + hydrogen atom ([H]),95.1
N-H,OCN(C(F)(F)F)C1(NO)CCC2[N]CNCC2C1 + hydrogen atom ([H]),96.9
C-H,OCN(C(F)(F)F)C1(NO)CCC2N[CH]NCC2C1 + hydrogen atom ([H]),92.2
N-H,OCN(C(F)(F)F)C1(NO)CCC2NC[N]CC2C1 + hydrogen atom ([H]),96.2
C-H,OCN(C(F)(F)F)C1(NO)CCC2NCN[CH]C2C1 + hydrogen atom ([H]),92.4
C-H,OCN(C(F)(F)F)C1(NO)CCC2NCNC[C]2C1 + hydrogen atom ([H]),98.6
C-H,OCN(C(F)(F)F)C1(NO)[CH]C2CNCNC2CC1 + hydrogen atom ([H]),99.9

OCN(O)c1nnno1:

bond,radicals formed,bond dissociation enthalpy (kcal/mol)
C-O,hydroxyl radical ([OH]) + [CH2]N(O)c1nnno1,92.7
C-N,[CH2]O + O[N]c1nnno1,70.2
N-O,OC[N]c1nnno1 + hydroxyl radical ([OH]),57.4
O-H,[O]CN(O)c1nnno1 + hydrogen atom ([H]),107.3
C-H,O[CH]N(O)c1nnno1 + hydrogen atom ([H]),95.5
O-H,[O]N(CO)c1nnno1 + hydrogen atom ([H]),78.2